# Bond dissociation enthalpy by substituent (calculated, gas phase, 298.15 K, from a machine-learned potential, ±0.5 kcal/mol)

substituent: molecule, product, bond dissociation enthalpy (kcal/mol)
ethynyl: C#CC1CCN(N(C)C)C1, C#CC1[CH]CN(N(C)C)C1 + [H], 98.8
hydroxy: CN(C)N1CCC(O)C1, CN(C)N1C[CH]C(O)C1 + [H], 98.5
mercapto: CN(C)N1CCC(S)C1, CN(C)N1C[CH]C(S)C1 + [H], 96.1
trifluoromethyl: CN(C)N1CCC(C(F)(F)F)C1, CN(C)N1C[CH]C(C(F)(F)F)C1 + [H], 99.1
benzyl: CN(C)N1CCC(Cc2ccccc2)C1, CN(C)N1C[CH]C(Cc2ccccc2)C1 + [H], 97.8

acetoxy: CC(=O)OCOC(=O)NCF, CC(=O)OCOC(=O)[N]CF + [H], 111.1
vinyl: C=CCOC(=O)NCF, C=CCOC(=O)[N]CF + [H], 111.0
H: COC(=O)NCF, COC(=O)[N]CF + [H], 110.8
aminomethyl: NCCOC(=O)NCF, NCCOC(=O)[N]CF + [H], 109.8
carbamoyl: NC(=O)COC(=O)NCF, NC(=O)COC(=O)[N]CF + [H], 111.0